# Geometry, computed (gas phase, Å, at the energy minimum)

## C/C(=C/[N+](=O)[O-])c1ccc(C(F)(F)F)cc1, C10H8F3NO2

24
C/C(=C/[N+](=O)[O-])c1ccc(C(F)(F)F)cc1
C -0.707 0.747 -0.531
H -1.436 1.499 -0.263
F 1.504 -0.299 -4.217
N -2.326 -0.183 2.241
C 1.153 -1.205 -1.213
H 1.866 -1.971 -1.481
H -1.190 0.801 -2.620
C -0.571 0.356 -1.855
C 1.022 -0.802 0.108
F -0.574 -0.840 -4.343
C 0.356 -0.623 -2.192
C 1.185 1.321 2.419
H 1.386 2.221 1.837
H 1.053 1.593 3.463
H 1.635 -1.262 0.871
O -3.329 0.147 2.866
H 2.061 0.680 2.327
O -2.297 -1.015 1.348
F 0.890 -2.305 -3.747
H -1.183 0.892 3.637
C -0.021 0.618 1.868
C 0.083 0.166 0.460
C -1.099 0.485 2.643
C 0.539 -1.021 -3.626

Rotational constants (GHz): 1.137, 0.256, 0.232

## NNCS(=O)(=O)c1cncc(S)c1Oc1cnc(N)cn1, C10H12N6O3S2

33
NNCS(=O)(=O)c1cncc(S)c1Oc1cnc(N)cn1
S 1.097 -3.271 -1.336
H -1.748 1.988 -2.430
H -2.956 4.382 -2.064
O -0.010 1.992 0.627
N 1.123 -1.336 2.923
N 0.584 -2.834 4.603
O 0.495 3.326 -1.405
H -2.043 0.936 -1.009
C 1.340 -1.569 -1.689
S -0.033 2.131 -0.802
H 2.079 2.039 -2.712
C 2.349 -1.199 -2.583
O -0.479 -0.811 -0.303
H -2.558 2.911 0.234
C -0.181 -1.315 0.954
H -1.449 4.461 -1.409
C -0.782 -2.726 2.599
H -0.193 -3.223 5.108
N -2.424 4.265 -1.214
H 2.954 -1.972 -3.042
H 1.524 -0.052 1.351
C 0.578 -0.545 -1.128
N -1.013 -2.242 1.385
C 0.844 0.768 -1.510
C 0.299 -2.280 3.374
H 1.201 -2.273 5.165
C 1.868 1.021 -2.418
C -1.746 1.930 -1.342
N 2.622 0.053 -2.941
H -1.457 -3.488 2.965
H -0.157 -3.148 -0.885
C 0.881 -0.842 1.710
N -2.609 2.923 -0.775

Rotational constants (GHz): 0.362, 0.203, 0.152